Conformers, calculated (gas phase, atoms numbered as in the SMILES, hydrogens last, ±0.1 kcal/mol)

**C=C[C@@H](O)O/C=C/S**

| conformer | shape | ΔE (kcal/mol) |
| --- | --- | --- |
| 1 | C1-C2-C3-O4 18°; C2-C3-O4-H13 53°; C2-C3-O5-C6 166°; C3-O5-C6-C7 7°; C6-C7-S8-H16 -120° | 0.00 |
| 2 | C1-C2-C3-O4 16°; C2-C3-O4-H13 54°; C2-C3-O5-C6 170°; C3-O5-C6-C7 176°; C6-C7-S8-H16 -118° | 0.55 |
| 3 | C1-C2-C3-O4 16°; C2-C3-O4-H13 55°; C2-C3-O5-C6 170°; C3-O5-C6-C7 -163°; C6-C7-S8-H16 1° | 2.09 |
| 4 | C1-C2-C3-O4 -122°; C2-C3-O4-H13 52°; C2-C3-O5-C6 172°; C3-O5-C6-C7 -159°; C6-C7-S8-H16 -2° | 2.21 |
| 5 | C1-C2-C3-O4 9°; C2-C3-O4-H13 -175°; C2-C3-O5-C6 -58°; C3-O5-C6-C7 168°; C6-C7-S8-H16 1° | 2.66 |

**C=C[C@@H](O)O/C=C\S**

| conformer | shape | ΔE (kcal/mol) |
| --- | --- | --- |
| 1 | C1-C2-C3-O4 16°; C2-C3-O4-H13 55°; C2-C3-O5-C6 171°; C3-O5-C6-C7 -177°; C6-C7-S8-H16 1° | 0.00 |
| 2 | C1-C2-C3-O4 -121°; C2-C3-O4-H13 52°; C2-C3-O5-C6 173°; C3-O5-C6-C7 -171°; C6-C7-S8-H16 3° | 0.31 |
| 3 | C1-C2-C3-O4 112°; C2-C3-O4-H13 53°; C2-C3-O5-C6 172°; C3-O5-C6-C7 -170°; C6-C7-S8-H16 3° | 0.87 |
| 4 | C1-C2-C3-O4 -141°; C2-C3-O4-H13 -172°; C2-C3-O5-C6 -65°; C3-O5-C6-C7 165°; C6-C7-S8-H16 2° | 1.03 |
| 5 | C1-C2-C3-O4 20°; C2-C3-O4-H13 53°; C2-C3-O5-C6 171°; C3-O5-C6-C7 -169°; C6-C7-S8-H16 174° | 1.14 |

**C=C[C@@H](O)O/C=C\SC**

| conformer | shape | ΔE (kcal/mol) |
| --- | --- | --- |
| 1 | C1-C2-C3-O4 -126°; C2-C3-O4-H14 53°; C2-C3-O5-C6 171°; C3-O5-C6-C7 -171°; C6-C7-S8-C9 171° | 0.00 |
| 2 | C1-C2-C3-O4 17°; C2-C3-O4-H14 54°; C2-C3-O5-C6 171°; C3-O5-C6-C7 -170°; C6-C7-S8-C9 172° | 0.14 |
| 3 | C1-C2-C3-O4 -117°; C2-C3-O4-H14 51°; C2-C3-O5-C6 176°; C3-O5-C6-C7 -173°; C6-C7-S8-C9 55° | 0.58 |
| 4 | C1-C2-C3-O4 16°; C2-C3-O4-H14 56°; C2-C3-O5-C6 170°; C3-O5-C6-C7 170°; C6-C7-S8-C9 48° | 0.60 |
| 5 | C1-C2-C3-O4 110°; C2-C3-O4-H14 55°; C2-C3-O5-C6 171°; C3-O5-C6-C7 -173°; C6-C7-S8-C9 173° | 1.08 |